**Bond lengths and angles, calculated (isolated molecules, atoms numbered as in the SMILES, hydrogens last)**

C[Si](C)(C)C[C@@H](F)Oc1nn[nH]n1

bond,length (Å)
C1-Si2,1.863
Si2-C3,1.867
Si2-C4,1.869
Si2-C5,1.893
C5-C6,1.497
C6-F7,1.376
C6-O8,1.413
O8-C9,1.334
C9:N10,1.348
N10:N11,1.314
N11:N12,1.311
N12:N13,1.327
N13:C9,1.323

angle,value (degrees)
C1-Si2-C3,109.9
C1-Si2-C4,110.4
C1-Si2-C5,110.2
C3-Si2-C4,110.1
C3-Si2-C5,107.2
C4-Si2-C5,108.9
Si2-C5-C6,114.2
C5-C6-F7,111.2
C5-C6-O8,107.9
F7-C6-O8,107.4
C6-O8-C9,116.0
O8-C9-N10,125.5
O8-C9-N13,120.8
N10-C9-N13,113.7

Cc1nsnc1C#N

bond,length (Å)
C1-C2,1.490
C2:N3,1.321
N3:S4,1.627
S4:N5,1.619
N5:C6,1.325
C6-C7,1.430
C7#N8,1.158
C6:C2,1.428

angle,value (degrees)
C1-C2-N3,122.5
C1-C2-C6,125.6
N3-C2-C6,111.9
C2-N3-S4,107.7
N3-S4-N5,99.4
S4-N5-C6,106.1
N5-C6-C7,121.4
N5-C6-C2,114.8
C7-C6-C2,123.8
C6-C7-N8,176.2

CC(C)c1ccc2cccc(C(C)(C)C)c2c1

bond,length (Å)
C1-C2,1.528
C2-C3,1.528
C2-C4,1.510
C4:C5,1.415
C5:C6,1.366
C6:C7,1.417
C7:C8,1.414
C8:C9,1.365
C9:C10,1.410
C10:C11,1.379
C11-C12,1.534
C12-C13,1.532
C12-C14,1.537
C12-C15,1.537
C11:C16,1.442
C16:C17,1.424
C17:C4,1.374
C16:C7,1.424

angle,value (degrees)
C1-C2-C3,110.7
C1-C2-C4,111.3
C3-C2-C4,111.4
C2-C4-C5,120.3
C2-C4-C17,120.6
C5-C4-C17,119.1
C4-C5-C6,120.0
C5-C6-C7,121.4
C6-C7-C8,119.6
C6-C7-C16,119.9
C8-C7-C16,120.6
C7-C8-C9,119.8
C8-C9-C10,120.0
C9-C10-C11,123.0

CS(=O)(=O)CSCC(F)(F)F

bond,length (Å)
C1-S2,1.764
S2=O3,1.436
S2=O4,1.432
S2-C5,1.787
C5-S6,1.796
S6-C7,1.801
C7-C8,1.508
C8-F9,1.340
C8-F10,1.337
C8-F11,1.334

angle,value (degrees)
C1-S2-O3,108.1
C1-S2-O4,108.6
C1-S2-C5,104.3
O3-S2-O4,120.0
O3-S2-C5,108.0
O4-S2-C5,106.7
S2-C5-S6,115.2
C5-S6-C7,101.6
S6-C7-C8,113.6
C7-C8-F9,112.1
C7-C8-F10,110.0
C7-C8-F11,112.4
F9-C8-F10,107.3
F9-C8-F11,107.3